## Computed enthalpies of homolysis of O=C(CC1CC1)OO (gas phase, 298.15 K, some bonds left out, ±0.02 eV)

{"bond": "O-O", "radicals_formed": "[O]C(=O)CC1CC1 + hydroxyl radical ([OH])", "enthalpy_of_homolysis_ev": 1.980}
{"bond": "C-O", "radicals_formed": "O=[C]CC1CC1 + [O]O", "enthalpy_of_homolysis_ev": 3.571}
{"bond": "C-H", "radicals_formed": "O=C([CH]C1CC1)OO + hydrogen atom ([H])", "enthalpy_of_homolysis_ev": 3.895}
{"bond": "C-C", "radicals_formed": "[CH2]C(=O)OO + [CH]1CC1", "enthalpy_of_homolysis_ev": 4.111}
{"bond": "O-H", "radicals_formed": "[O]OC(=O)CC1CC1 + hydrogen atom ([H])", "enthalpy_of_homolysis_ev": 4.174}
{"bond": "C-H", "radicals_formed": "O=C(C[C]1CC1)OO + hydrogen atom ([H])", "enthalpy_of_homolysis_ev": 4.634}
{"bond": "C-H", "radicals_formed": "O=C(CC1[CH]C1)OO + hydrogen atom ([H])", "enthalpy_of_homolysis_ev": 4.724}